Reaction energies (calculated, gas phase, 298.15 K, from a machine-learned potential, ±0.8 kcal/mol):

| reaction | reaction enthalpy (kcal/mol) | Gibbs energy of reaction (kcal/mol) |
| --- | --- | --- |
| CC=Cc1cccc(C(C)=O)c1 + Cl -> CC(=O)c1cccc(CC(C)Cl)c1 | -13.5 | -2.2 |
| CC=Cc1cccc(C(C)=O)c1 + O[N+](=O)[O-] -> CC=Cc1ccc([N+](=O)[O-])c(C(C)=O)c1 + O | -25.0 | -23.6 |
| CC=Cc1cccc(C(C)=O)c1 + ClCl -> CC=Cc1cccc(C(C)=O)c1Cl + Cl | -24.3 | -23.3 |
| CC=Cc1cccc(C(C)=O)c1 + O -> CC(=O)c1cccc(CC(C)O)c1 | -9.2 | 2.6 |
| CC=Cc1cccc(C(C)=O)c1 + CO -> CC=Cc1cccc(C(C)(O)OC)c1 | -7.0 | 6.3 |
| CC=Cc1cccc(C(C)=O)c1 + CN -> CC=Cc1cccc(C(C)=NC)c1 + O | 0.5 | 1.7 |
| CC=Cc1cccc(C(C)=O)c1 + C=CC=C -> CC(=O)c1cccc(C2CC=CCC2C)c1 | -37.3 | -21.8 |
| CC=Cc1cccc(C(C)=O)c1 + ClCl -> CC=Cc1cccc(C(=O)CCl)c1 + Cl | -24.1 | -23.3 |
| COCOc1cccc(F)c1 + ClCl -> COC(Cl)Oc1cccc(F)c1 + Cl | -30.8 | -30.2 |
| COCOc1cccc(F)c1 + ClCl -> COCOc1cccc(F)c1Cl + Cl | -25.1 | -24.6 |
| COCOc1cccc(F)c1 + O[N+](=O)[O-] -> COCOc1ccc([N+](=O)[O-])c(F)c1 + O | -24.2 | -22.8 |
| COCOc1cccc(F)c1 + O[N+](=O)[O-] -> COCOc1cc(F)ccc1[N+](=O)[O-] + O | -24.8 | -23.5 |
| COCOc1cccc(F)c1 + ClCl -> Fc1cccc(OCOCCl)c1 + Cl | -31.3 | -30.5 |
| COCOc1cccc(F)c1 + ClCl -> COCOc1ccc(Cl)c(F)c1 + Cl | -26.4 | -25.9 |
| N#Cc1cnc(C(F)(F)F)nc1 + ClCl -> N#Cc1cnc(C(F)(F)F)nc1Cl + Cl | -28.3 | -27.6 |
| N#Cc1cnc(C(F)(F)F)nc1 + C -> C#N + Cc1cnc(C(F)(F)F)nc1 | 3.4 | 2.3 |
| N#Cc1cnc(C(F)(F)F)nc1 + C -> Cc1ncc(C#N)cn1 + FC(F)F | -3.8 | -6.1 |
| N#Cc1cnc(C(F)(F)F)nc1 + O -> NC(=O)c1cnc(C(F)(F)F)nc1 | -20.0 | -8.7 |
| N#Cc1cnc(C(F)(F)F)nc1 + O[N+](=O)[O-] -> N#Cc1cnc(C(F)(F)F)nc1[N+](=O)[O-] + O | -18.8 | -17.5 |